Bond lengths and angles, computed (gas phase, atoms numbered as in the SMILES, hydrogens last):

CC(=O)OCNC(=O)Cc1ccccc1

| bond | length (Å) |
| --- | --- |
| C1-C2 | 1.496 |
| C2=O3 | 1.208 |
| C2-O4 | 1.345 |
| O4-C5 | 1.443 |
| C5-N6 | 1.423 |
| N6-C7 | 1.375 |
| C7=O8 | 1.213 |
| C7-C9 | 1.517 |
| C9-C10 | 1.510 |
| C10:C11 | 1.397 |
| C11:C12 | 1.389 |
| C12:C13 | 1.393 |
| C13:C14 | 1.389 |
| C14:C15 | 1.392 |
| C15:C10 | 1.393 |
| C1-H16 | 1.084 |
| C1-H17 | 1.086 |
| C1-H18 | 1.090 |
| C5-H19 | 1.082 |
| C5-H20 | 1.085 |
| N6-H21 | 1.007 |
| C9-H22 | 1.090 |
| C9-H23 | 1.087 |
| C11-H24 | 1.082 |
| C12-H25 | 1.081 |
| C13-H26 | 1.081 |
| C14-H27 | 1.081 |
| C15-H28 | 1.083 |

| angle | value (degrees) |
| --- | --- |
| C1-C2-O3 | 125.4 |
| C1-C2-O4 | 111.5 |
| O3-C2-O4 | 123.1 |
| C2-O4-C5 | 114.3 |
| O4-C5-N6 | 111.8 |
| C5-N6-C7 | 119.8 |
| N6-C7-O8 | 122.9 |
| N6-C7-C9 | 113.9 |
| O8-C7-C9 | 123.1 |
| C7-C9-C10 | 108.3 |
| C9-C10-C11 | 119.7 |
| C9-C10-C15 | 121.1 |
| C11-C10-C15 | 119.0 |
| C10-C11-C12 | 120.4 |

CC(C)(C)CC(=O)NCBr

| bond | length (Å) |
| --- | --- |
| C1-C2 | 1.527 |
| C2-C3 | 1.527 |
| C2-C4 | 1.527 |
| C2-C5 | 1.543 |
| C5-C6 | 1.508 |
| C6=O7 | 1.214 |
| C6-N8 | 1.380 |
| N8-C9 | 1.409 |
| C9-Br10 | 1.980 |
| C1-H11 | 1.091 |
| C1-H12 | 1.093 |
| C1-H13 | 1.090 |
| C3-H14 | 1.090 |
| C3-H15 | 1.091 |
| C3-H16 | 1.091 |
| C4-H17 | 1.091 |
| C4-H18 | 1.091 |
| C4-H19 | 1.088 |
| C5-H20 | 1.093 |
| C5-H21 | 1.090 |
| N8-H22 | 1.005 |
| C9-H23 | 1.082 |
| C9-H24 | 1.082 |

| angle | value (degrees) |
| --- | --- |
| C1-C2-C3 | 109.4 |
| C1-C2-C4 | 109.7 |
| C1-C2-C5 | 110.3 |
| C3-C2-C4 | 109.3 |
| C3-C2-C5 | 107.4 |
| C4-C2-C5 | 110.6 |
| C2-C5-C6 | 113.4 |
| C5-C6-O7 | 123.5 |
| C5-C6-N8 | 115.2 |
| O7-C6-N8 | 121.3 |
| C6-N8-C9 | 120.3 |
| N8-C9-Br10 | 113.0 |

CC(C)(C)CC(=O)NCC#N

| bond | length (Å) |
| --- | --- |
| C1-C2 | 1.528 |
| C2-C3 | 1.526 |
| C2-C4 | 1.527 |
| C2-C5 | 1.544 |
| C5-C6 | 1.508 |
| C6=O7 | 1.216 |
| C6-N8 | 1.375 |
| N8-C9 | 1.442 |
| C9-C10 | 1.474 |
| C10#N11 | 1.156 |
| C1-H12 | 1.091 |
| C1-H13 | 1.093 |
| C1-H14 | 1.090 |
| C3-H15 | 1.091 |
| C3-H16 | 1.090 |
| C3-H17 | 1.088 |
| C4-H18 | 1.090 |
| C4-H19 | 1.091 |
| C4-H20 | 1.091 |
| C5-H21 | 1.093 |
| C5-H22 | 1.090 |
| N8-H23 | 1.005 |
| C9-H24 | 1.087 |
| C9-H25 | 1.087 |

| angle | value (degrees) |
| --- | --- |
| C1-C2-C3 | 109.7 |
| C1-C2-C4 | 109.3 |
| C1-C2-C5 | 110.5 |
| C3-C2-C4 | 109.4 |
| C3-C2-C5 | 110.7 |
| C4-C2-C5 | 107.2 |
| C2-C5-C6 | 113.3 |
| C5-C6-O7 | 123.6 |
| C5-C6-N8 | 115.2 |
| O7-C6-N8 | 121.3 |
| C6-N8-C9 | 119.2 |
| N8-C9-C10 | 112.2 |
| C9-C10-N11 | 177.7 |

CC(C)(C)CC(=O)NCC1CCC1

| bond | length (Å) |
| --- | --- |
| C1-C2 | 1.527 |
| C2-C3 | 1.527 |
| C2-C4 | 1.527 |
| C2-C5 | 1.542 |
| C5-C6 | 1.513 |
| C6=O7 | 1.221 |
| C6-N8 | 1.360 |
| N8-C9 | 1.451 |
| C9-C10 | 1.512 |
| C10-C11 | 1.544 |
| C11-C12 | 1.545 |
| C12-C13 | 1.545 |
| C13-C10 | 1.546 |
| C1-H14 | 1.091 |
| C1-H15 | 1.091 |
| C1-H16 | 1.091 |
| C3-H17 | 1.091 |
| C3-H18 | 1.091 |
| C3-H19 | 1.088 |
| C4-H20 | 1.091 |
| C4-H21 | 1.092 |
| C4-H22 | 1.091 |
| C5-H23 | 1.093 |
| C5-H24 | 1.091 |
| N8-H25 | 1.004 |
| C9-H26 | 1.089 |
| C9-H27 | 1.092 |
| C10-H28 | 1.091 |
| C11-H29 | 1.091 |
| C11-H30 | 1.087 |
| C12-H31 | 1.088 |
| C12-H32 | 1.087 |
| C13-H33 | 1.092 |
| C13-H34 | 1.088 |

| angle | value (degrees) |
| --- | --- |
| C1-C2-C3 | 109.2 |
| C1-C2-C4 | 109.3 |
| C1-C2-C5 | 107.6 |
| C3-C2-C4 | 109.6 |
| C3-C2-C5 | 110.8 |
| C4-C2-C5 | 110.3 |
| C2-C5-C6 | 113.7 |
| C5-C6-O7 | 122.7 |
| C5-C6-N8 | 115.5 |
| O7-C6-N8 | 121.9 |
| C6-N8-C9 | 121.1 |
| N8-C9-C10 | 112.6 |
| C9-C10-C11 | 118.2 |
| C9-C10-C13 | 118.6 |